## Geometry, calculated (gas phase, Å, at the energy minimum)

### NC(=O)[C@@H]1CC[C@@](N)(CCc2ccccc2)CC1, C15H22N2O

Rotational constants (GHz): 1.516, 0.140, 0.137

40
NC(=O)[C@@H]1CC[C@@](N)(CCc2ccccc2)CC1 C15H22N2O
N -1.535 0.261 -1.191
C -1.465 -0.393 1.226
C 4.032 -3.628 -2.485
H -0.755 3.448 1.101
H -2.255 3.281 4.243
C -1.214 2.493 0.836
H 0.347 1.942 -0.535
C -1.981 1.932 2.035
N -3.039 3.435 3.639
H -0.025 -1.797 -0.603
H 1.957 0.464 -1.108
C 0.431 -0.842 -0.320
C -0.140 1.526 0.346
C 2.855 -3.429 -3.198
H -1.932 2.709 0.043
C 3.505 -1.717 -1.115
C -2.557 0.555 1.702
C 4.356 -2.768 -1.442
H 0.624 1.408 1.121
H 2.599 -4.090 -4.014
H -1.959 -0.636 -1.400
H -0.754 -0.561 2.042
H -1.291 1.830 2.880
C -3.106 2.880 2.400
H -3.324 0.683 0.936
O -4.017 3.124 1.631
H -2.298 0.907 -1.036
C 2.320 -1.507 -1.822
H -1.894 -1.367 0.976
C 1.379 -0.401 -1.436
H 1.008 -1.037 0.588
C -0.695 0.141 0.007
H 1.095 -2.222 -3.427
C 2.007 -2.378 -2.866
H 0.788 -0.090 -2.298
H -3.059 0.139 2.578
H 3.765 -1.047 -0.305
H -3.738 4.106 3.899
H 4.693 -4.443 -2.743
H 5.271 -2.911 -0.885

### C[Si](C)(C)CSCS, C5H14S2Si

Rotational constants (GHz): 2.062, 0.539, 0.504

22
C[Si](C)(C)CSCS C5H14S2Si
H 2.268 -1.241 0.789
C 0.989 -0.176 -2.024
H 1.770 0.523 -1.723
C -0.598 0.358 0.533
C -1.172 -2.130 -1.078
H -1.303 0.936 -0.071
H -1.662 -2.590 -0.219
H 1.016 -2.345 1.352
H 0.248 3.326 2.609
H 0.255 0.378 -2.611
H -1.059 2.150 2.774
H -1.932 -1.602 -1.655
H -0.776 -2.931 -1.703
H 1.910 -2.707 -0.125
H 1.441 -0.927 -2.674
Si 0.194 -0.976 -0.540
C 1.465 -1.902 0.462
S -1.537 3.631 1.014
S 0.634 1.476 1.211
C -0.418 2.665 2.060
H -0.579 4.196 0.270
H -1.152 -0.112 1.349

### C#C[C@H]1CC[C@](F)(C(=O)c2cnc(Cl)cn2)C1, C12H10ClFN2O

Rotational constants (GHz): 0.703, 0.241, 0.194

27
C#C[C@H]1CC[C@](F)(C(=O)c2cnc(Cl)cn2)C1 C12H10ClFN2O
H 3.036 -1.270 -0.729
C 2.792 -0.752 0.187
C -1.113 0.853 0.585
N 1.573 -0.249 0.321
H -1.191 1.035 -2.789
H -2.464 -0.786 0.462
C -1.289 -0.631 -1.364
H 2.015 1.025 3.391
C -0.764 1.599 -0.708
C -1.531 0.827 -1.778
Cl 5.307 -1.276 0.983
H -0.798 -1.336 0.654
C -2.925 -2.380 -2.530
H -1.049 2.645 -0.615
C -2.176 -1.594 -2.006
H -0.255 -0.886 -1.604
F -2.274 1.417 1.089
H 0.306 1.538 -0.900
O -0.300 1.558 2.719
C 3.736 -0.612 1.207
C -1.432 -0.597 0.171
H -3.582 -3.073 -2.992
N 3.485 0.008 2.343
H -2.596 1.051 -1.719
C -0.064 0.985 1.682
C 2.254 0.512 2.472
C 1.299 0.388 1.466

### C#C[C@H]1CC[C@@](F)(C(=O)c2cnc(Cl)cn2)C1, C12H10ClFN2O

Rotational constants (GHz): 0.672, 0.249, 0.197

27
C#C[C@H]1CC[C@@](F)(C(=O)c2cnc(Cl)cn2)C1 C12H10ClFN2O
C -0.212 -0.365 1.613
C 0.297 -2.161 0.122
C -0.972 1.311 -2.314
C -0.314 -1.893 1.505
H -3.789 -3.181 1.883
C 1.352 1.338 0.514
H -0.976 0.086 0.983
H 0.323 -2.339 2.272
H 0.584 -3.202 -0.011
H 1.331 3.759 -0.663
H 1.653 -0.826 -0.957
H -0.308 0.015 2.627
H 2.409 -1.672 0.390
Cl -1.753 3.135 -4.131
H -1.643 0.620 -2.805
C -2.799 -2.812 1.775
C -1.671 -2.401 1.663
C -0.834 2.625 -2.769
O 2.118 2.125 1.017
H -0.438 -1.904 -0.639
F 2.079 -0.193 2.115
C 0.540 1.760 -0.680
N -0.030 3.503 -2.204
C 1.184 -0.073 1.061
C 1.489 -1.200 0.050
N -0.282 0.882 -1.268
C 0.663 3.065 -1.149

### N#Cc1ccc([C@H](O)/C=C/C(=O)CO)cc1, C12H11NO3

Rotational constants (GHz): 1.159, 0.196, 0.183

27
N#Cc1ccc([C@H](O)/C=C/C(=O)CO)cc1 C12H11NO3
H -1.604 -0.879 -1.657
H -3.788 2.743 0.258
H -2.950 0.964 -1.250
C -2.447 2.226 1.850
H 3.977 -2.115 -0.042
H -1.005 1.498 3.267
C -2.996 2.081 0.578
O 3.067 0.118 -1.938
C -2.936 3.251 2.726
C 3.945 -1.914 -1.119
C -1.424 1.374 2.279
C 2.825 -0.937 -1.383
H 3.692 -2.860 -1.612
H 4.973 -0.562 -1.963
C -0.979 -0.859 -0.757
O 5.171 -1.424 -1.570
C -2.521 1.082 -0.263
C -0.956 0.385 1.431
C 1.473 -1.338 -0.941
N -3.334 4.077 3.434
H -1.878 -2.294 0.192
C 0.422 -0.549 -1.176
H 1.353 -2.286 -0.436
H -0.165 -0.278 1.751
H 0.576 0.392 -1.691
C -1.503 0.231 0.155
O -0.988 -2.125 -0.122

### CN[C@]12CCC[C@H]([C@@H](O)c3ccc(/C=N\O)cc3)[C@H]1NCC2, C17H25N3O2

Rotational constants (GHz): 0.480, 0.163, 0.155

47
CN[C@]12CCC[C@H]([C@@H](O)c3ccc(/C=N\O)cc3)[C@H]1NCC2 C17H25N3O2
C -0.352 -1.096 -1.296
C 1.255 -1.586 0.619
H -1.814 -2.428 -0.417
C 0.460 1.363 -3.306
N -1.894 2.097 -0.603
H -0.578 3.720 -0.421
C -0.732 2.161 -2.793
H 1.189 1.956 -3.853
H -0.479 -1.398 -2.341
C -1.653 -1.356 -0.543
C -2.413 0.396 -2.229
H 0.610 -1.402 6.752
H -2.423 1.496 0.015
C 1.946 -0.871 3.262
H -3.569 -0.339 -0.548
C 0.838 -1.939 -0.794
H 2.883 -0.325 0.030
H 0.354 -2.199 3.840
C 2.648 -0.361 2.162
H 0.192 0.633 -0.200
H 3.475 0.316 2.335
H -0.166 2.384 0.661
H 1.904 -0.934 -2.038
C -1.302 1.283 -1.667
C -0.998 2.923 0.190
H -2.055 -0.048 -3.160
N 1.072 0.780 -2.101
H -0.385 3.115 -2.396
H -1.577 3.394 0.981
N 1.955 -0.599 5.767
C 0.573 -2.118 1.713
C -2.849 -0.719 -1.274
H 1.591 1.515 -1.633
C -0.070 0.404 -1.233
H 0.517 -2.985 -0.792
H 0.136 0.548 -3.957
H -3.378 -1.478 -1.851
O 1.916 -1.848 -1.703
C 2.312 -0.710 0.863
H -3.260 1.033 -2.486
C 2.403 -0.422 4.579
C 0.899 -1.769 3.017
O 0.796 -1.383 5.811
H -0.227 -2.828 1.545
H 3.295 0.194 4.582
H -1.559 -0.938 0.463
H -1.485 2.369 -3.552